Computed conformers of O=P(O)(O)OCC1CCC1 (gas phase, atoms numbered as in the SMILES, hydrogens last, ±0.1 kcal/mol)

conformer: shape | relative energy (kcal/mol)
1: O1-P2-O3-H11 -26°; O1-P2-O4-H12 -22°; O1-P2-O5-C6 -51°; P2-O5-C6-C7 176°; O5-C6-C7-C8 53° | 0.00
2: O1-P2-O3-H11 -26°; O1-P2-O4-H12 -24°; O1-P2-O5-C6 -51°; P2-O5-C6-C7 173°; O5-C6-C7-C8 -173° | 0.22
3: O1-P2-O3-H11 24°; O1-P2-O4-H12 26°; O1-P2-O5-C6 52°; P2-O5-C6-C7 -178°; O5-C6-C7-C8 -69° | 0.27
4: O1-P2-O3-H11 22°; O1-P2-O4-H12 29°; O1-P2-O5-C6 51°; P2-O5-C6-C7 -123°; O5-C6-C7-C8 173° | 0.31
5: O1-P2-O3-H11 28°; O1-P2-O4-H12 28°; O1-P2-O5-C6 47°; P2-O5-C6-C7 -93°; O5-C6-C7-C8 -66° | 0.42